Heats of reaction, computed (gas phase, 298.15 K, ±0.9 kcal/mol)

reaction	type	ΔH (kcal/mol)	Gibbs energy of reaction (kcal/mol)
C#Cc1cccc(NC(=O)CC=O)c1 + ClCl -> C#Cc1ccc(Cl)c(NC(=O)CC=O)c1 + Cl	chlorination of the aromatic ring	-28.9	-28.2
C#Cc1cccc(NC(=O)CCN)c1 + O[N+](=O)[O-] -> C#Cc1cccc(NC(=O)CCN)c1[N+](=O)[O-] + O	nitration of the aromatic ring with nitric acid	-25.4	-23.8